## Bird cut from silver, Ag36, computed

Root-mean-square spreads of the atoms along three axes (Å): as cut 5.4 × 3.2 × 1.2, relaxed 3.3 × 2.3 × 1.7

Energy released: 14.7 eV, error not measured


## Boat cut from potassium bromide, K12Br12, heated, 1.5 ps at each temperature

| temperature (K) | bonds left from before heating | pieces | outcome |
| --- | --- | --- | --- |
| 300 | 98% | 1 | bends but holds |
| 700 | 100% | 1 | bends but holds |
| 1100 | 84% | 1 | rearranges |
| 1600 | 78% | 1 | rearranges |
| 2200 | 67% | 1 | loses its order and draws into a ball |


## Giraffe cut from calcium oxide, Ca30O30

Root-mean-square spreads of the atoms along three axes (Å): as cut 6.3 × 3.6 × 1.8, relaxed 4.2 × 2.2 × 2.2

Energy released: 53.1 eV, ±2%


## Letter cut from calcium oxide, Ca14O14

Root-mean-square spreads of the atoms along three axes (Å): as cut 3.6 × 3.0 × 1.0, relaxed 3.1 × 1.9 × 1.3

Energy released: 25.9 eV, ±2%


## Snowman cut from copper, Cu46

Root-mean-square spreads of the atoms along three axes (Å): as cut 4.0 × 1.8 × 1.7, relaxed 2.8 × 2.2 × 1.7

Energy released: 6.4 eV, error not measured


## Windmill cut from silver, Ag42

Root-mean-square spreads of the atoms along three axes (Å): as cut 5.2 × 4.0 × 1.1, relaxed 3.2 × 2.5 × 1.8

Energy released: 18.6 eV, error not measured